## Conformers (calculated, gas phase, atoms numbered as in the SMILES, hydrogens last, from a machine-learned potential, ±0.4 kJ/mol)

### C1CC[C@@H]2NN[C@H](CO[C@@H]3SCC[C@H]4CSCC[C@H]43)[C@@H]2NC1

conformer: shape, energy above the lowest (kJ/mol)
1: N6-C7-C8-O9 178°; C7-C8-O9-C10 179°; C8-O9-C10-S11 -76°; hydrogen bond N21-H···O9 2.22 Å, 0.00
2: N6-C7-C8-O9 174°; C7-C8-O9-C10 -178°; C8-O9-C10-S11 -64°; O9 on C10 axial; C15 on C14 equatorial; C18 on C19 axial; C13 on C14 axial; C10 on C19 equatorial, 3.28
3: N6-C7-C8-O9 69°; C7-C8-O9-C10 -176°; C8-O9-C10-S11 -70°; O9 on C10 axial; C15 on C14 equatorial; C18 on C19 axial; C13 on C14 axial; C10 on C19 equatorial, 9.61
4: N6-C7-C8-O9 171°; C7-C8-O9-C10 -88°; C8-O9-C10-S11 -75°; O9 on C10 axial; C15 on C14 equatorial; C18 on C19 axial; C13 on C14 axial; C10 on C19 equatorial, 14.92
5: N6-C7-C8-O9 166°; C7-C8-O9-C10 164°; C8-O9-C10-S11 -158°; hydrogen bond N21-H···O9 2.13 Å, 17.84

### C1CC[C@@H]2NNC[C@@H]2C1

1: differs in other angles, 0.00
2: N5 on C4 axial; C7 on C8 equatorial, 3.50
3: N5 on C4 equatorial; C7 on C8 axial, 8.40
4: differs in other angles, 11.65

### C1CC[C@@H]2NNC[C@@H]2NC1

1: differs in other angles, 0.00
2: differs in other angles, 6.90
3: differs in other angles, 19.40
4: differs in other angles, 21.89
5: differs in other angles, 23.32